Reaction thermochemistry (calculated, gas phase, 298.15 K, from a machine-learned potential, ±3 kJ/mol):

reaction	type	ΔH (kJ/mol)	ΔG (kJ/mol)
COCOc1cccc(CN)c1 + nitric acid, O[N+](=O)[O-] -> COCOc1cccc(CN)c1[N+](=O)[O-] + water, O	nitration of the aromatic ring with nitric acid	-108	-100
COCOc1cccc(CN)c1 + chlorine, ClCl -> COCOc1ccc(Cl)c(CN)c1 + hydrogen chloride, Cl	chlorination of the aromatic ring	-125	-121
COCOc1cccc(CN)c1 + nitric acid, O[N+](=O)[O-] -> COCOc1ccc([N+](=O)[O-])c(CN)c1 + water, O	nitration of the aromatic ring with nitric acid	-124	-115
COCOc1cccc(CN)c1 + methane, C -> methylamine, CN + COCOc1cccc(C)c1	exchange of groups with methane	17	7